A relaxed molecule, calculated positions (Å). Atoms in the order of the SMILES, hydrogens last

25
C9H12O4
C 4.83 1.58 -1.31
C 3.84 1.27 -0.23
O 4.08 1.10 0.93
O 2.58 1.20 -0.76
C 1.55 0.91 0.11
C 0.32 0.75 -0.36
C -0.83 0.43 0.50
C -0.67 -0.25 1.84
C -1.24 -1.00 0.69
O -2.61 -1.29 0.78
C -3.23 -1.47 -0.42
C -4.68 -1.78 -0.23
O -2.65 -1.38 -1.47
H 4.55 2.51 -1.81
H 5.82 1.67 -0.87
H 4.82 0.79 -2.05
H 1.84 0.84 1.15
H 0.14 0.85 -1.42
H -1.67 1.11 0.44
H -1.37 0.03 2.62
H 0.32 -0.52 2.18
H -0.65 -1.76 0.20
H -5.15 -1.02 0.39
H -4.77 -2.74 0.29
H -5.16 -1.84 -1.20

Bonds of each atom but hydrogen, with their lengths:
C1: C2 1.50, H14 1.09, H15 1.09, H16 1.08
C2: C1 1.50, O3 1.20, O4 1.37
O3: C2 1.20
O4: C2 1.37, C5 1.38
C5: O4 1.38, C6 1.33, H17 1.08
C6: C5 1.33, C7 1.47, H18 1.08
C7: C6 1.47, C8 1.51, C9 1.50, H19 1.08
C8: C7 1.51, C9 1.49, H20 1.08, H21 1.08
C9: C7 1.50, C8 1.49, O10 1.40, H22 1.08
O10: C9 1.40, C11 1.36
C11: O10 1.36, C12 1.49, O13 1.20
C12: C11 1.49, H23 1.09, H24 1.10, H25 1.08
O13: C11 1.20

Double bonds: C2=O3, C5=C6, C11=O13

SMILES: CC(=O)O/C=C/[C@@H]1C[C@H]1OC(C)=O